Calculated deprotonation enthalpies (gas phase, 298.15 K, ±0.5 kcal/mol)

CC(=O)CC1CCN=N1:

{"ion_formed": "CC(=O)[CH-]C1CCN=N1", "atom": "C", "deprotonation_enthalpy_kcal_per_mol": 358.4}
{"ion_formed": "[CH2-]C(=O)CC1CCN=N1", "atom": "C", "deprotonation_enthalpy_kcal_per_mol": 359.7}

C#Cc1coc(S)n1:

{"ion_formed": "C#Cc1coc([S-])n1", "atom": "S", "deprotonation_enthalpy_kcal_per_mol": 326.2}
{"ion_formed": "[C-]#Cc1coc(S)n1", "atom": "C", "deprotonation_enthalpy_kcal_per_mol": 367.7}